## Calculated enthalpies of isomers of C7H12O2 (isolated molecules, 298.15 K, ±0.8 kJ/mol)

isomer: ΔH relative to the lowest isomer listed (kJ/mol)
C=C[C@@H](C)O/C=C\OC: 2
C=C[C@@H](C)O/C=C/OC: 0